Computed conformers (gas phase, atoms numbered as in the SMILES, hydrogens last, from a machine-learned potential, ±0.1 kcal/mol)

N#CC/C=C/C=C/c1cccs1:

| conformer | shape | relative energy (kcal/mol) |
| --- | --- | --- |
| 1 | C2-C3-C4-C5 0°; C4-C5-C6-C7 180°; C6-C7-C8-C9 -180° | 0.00 |
| 2 | C2-C3-C4-C5 -122°; C4-C5-C6-C7 -179°; C6-C7-C8-C9 -179° | 0.84 |
| 3 | C2-C3-C4-C5 0°; C4-C5-C6-C7 -180°; C6-C7-C8-C9 0° | 1.21 |
| 4 | C2-C3-C4-C5 -123°; C4-C5-C6-C7 -180°; C6-C7-C8-C9 -2° | 1.93 |
| 5 | C2-C3-C4-C5 0°; C4-C5-C6-C7 32°; C6-C7-C8-C9 -176° | 3.34 |

N#CC/C=C/C=C\c1cccs1:

| conformer | shape | relative energy (kcal/mol) |
| --- | --- | --- |
| 1 | C2-C3-C4-C5 -5°; C4-C5-C6-C7 -173°; C6-C7-C8-C9 31° | 0.00 |
| 2 | C2-C3-C4-C5 124°; C4-C5-C6-C7 174°; C6-C7-C8-C9 -36° | 0.84 |
| 3 | C2-C3-C4-C5 121°; C4-C5-C6-C7 172°; C6-C7-C8-C9 -35° | 0.85 |
| 4 | C2-C3-C4-C5 123°; C4-C5-C6-C7 -174°; C6-C7-C8-C9 35° | 0.95 |
| 5 | C2-C3-C4-C5 1°; C4-C5-C6-C7 47°; C6-C7-C8-C9 35° | 4.34 |